## Bonds broken and formed (computed, isolated molecules, 298.15 K, bond dissociation enthalpies in kcal/mol, ±0.5 kcal/mol)

C#CCCC=C=O + water (O) -> C#CC(O)CC=C=O + hydrogen ([H][H]); broken C-H in C#CCCC=C=O 89.8, O-H in water (O) 118.6; formed C-O in C#CC(O)CC=C=O 83.4, H-H in hydrogen ([H][H]) 104.1; ΔH 208.4 - 187.5 = 20.9 kcal/mol

C=CCCC=C=O + hydrogen chloride (Cl) -> C=CCC(Cl)C=C=O + hydrogen ([H][H]); broken C-H in C=CCCC=C=O 89.2, Cl-H in hydrogen chloride (Cl) 103.0; formed C-Cl in C=CCC(Cl)C=C=O 74.3, H-H in hydrogen ([H][H]) 104.1; ΔH 192.2 - 178.4 = 13.8 kcal/mol